Isomers (calculated, isolated molecules, 298.15 K)

C5H10ClNO (±1.5 kJ/mol)

| isomer | ΔH relative to the lowest isomer listed (kJ/mol) |
| --- | --- |
| CC(=O)N(C)CCCl | 0 |
| CN(C)C(=O)CCCl | 9 |

C6H10OS (±0.8 kJ/mol)

| isomer | ΔH relative to the lowest isomer listed (kJ/mol) |
| --- | --- |
| C=CCO/C=C/SC | 0 |
| C=CCO/C=C\SC | 5 |

C9H16N2OSi (±2 kJ/mol)

| isomer | ΔH relative to the lowest isomer listed (kJ/mol) |
| --- | --- |
| C[Si](C)(C)c1ccnc(CCO)n1 | 0 |
| CC(=O)Cc1cc([Si](C)(C)C)[nH]n1 | 14 |
| CCOc1nccnc1[Si](C)(C)C | 22 |
| CN(C)CO[SiH2]c1ccc(N)cc1 | 25 |
| C[Si](C)(C)c1ncc(CCO)cn1 | 25 |
| C[C@H](Oc1cnccn1)[Si](C)(C)C | 42 |
| C[Si](C)(C)N1CCc2cnoc2C1 | 88 |
| C[C@H](Oc1ccnnc1)[Si](C)(C)C | 140 |

C5H5NO2 (±0.8 kJ/mol)

| isomer | ΔH relative to the lowest isomer listed (kJ/mol) |
| --- | --- |
| CC(=O)/C=C(\O)C#N | 0 |
| CC(=O)/C=C(/O)C#N | 42 |

C5H12O3SSi (±1.9 kJ/mol)

| isomer | ΔH relative to the lowest isomer listed (kJ/mol) |
| --- | --- |
| CS(=O)(=O)[C@H](C[SiH3])CC=O | 0 |
| CC(=O)O[C@H]([SiH3])C[S@@](C)=O | 3 |

C8H15NO2S (±0.9 kJ/mol)

| isomer | ΔH relative to the lowest isomer listed (kJ/mol) |
| --- | --- |
| C=C[C@H]1CCC[C@@H](S(C)(=O)=O)N1 | 0 |
| C=C[C@H]1CCC[C@H](S(C)(=O)=O)N1 | 6 |